**Tautomeric equilibria (computed, gas phase, 298.15 K, machine-learned potential, ±2 kJ/mol)**

tautomer A: tautomer B | ΔH (A to B) (kJ/mol) | ΔG (A to B) (kJ/mol)
- CC(=O)Oc1ccncc1: C=C(O)Oc1ccncc1 | 102.9 | 105.3
- CC(=O)c1cc(-c2ccccc2)ccn1: C=C(O)c1cc(-c2ccccc2)ccn1 | 34.5 | 37.7
- CC(=O)c1cc(C#N)ccn1: C=C(O)c1cc(C#N)ccn1 | 33.9 | 37.0